Calculated geometry (gas phase, Å, at the energy minimum):

31
C10H17F3O
H 0.2994 -0.0583 2.2489
H -2.5695 -1.0699 1.4457
H -2.1165 0.1260 2.6595
H 0.9704 -1.8074 -2.5145
H -1.0193 1.4948 0.8622
H -0.0237 1.6234 -1.4770
F 3.8888 1.0956 0.7533
C -1.4126 0.1632 -0.7576
H -0.0382 -1.3790 1.1416
C -0.1704 0.5412 -1.5656
H -1.6023 -0.9086 -0.8850
H -2.7245 0.7763 -2.3628
O 2.4695 -0.6172 0.8253
H -2.5015 1.9976 -1.1116
H -3.5474 0.6071 -0.8170
C 3.3626 0.1069 1.4933
C -1.1709 0.4147 0.7356
F 2.8490 0.6953 2.5852
H 0.2513 -2.1822 -0.9540
H 1.9540 0.2642 -1.6411
H -0.3431 0.3369 -2.6245
C 0.0996 -0.2968 1.2035
C 1.0790 -1.6676 -1.4392
C 1.1035 -0.1775 -1.1159
F 4.3494 -0.6840 1.8788
H 1.4807 1.1745 0.4938
H -3.2474 0.5579 1.3820
C -2.3476 -0.0125 1.6032
H 2.0030 -2.1474 -1.1240
C -2.6199 0.9264 -1.2880
C 1.2946 0.1063 0.3660
SMILES: C[C@H]1C[C@H](C)[C@H](OC(F)(F)F)C[C@@H]1C

31
C10H17F3O
C -1.3523 -1.6189 1.5041
C -1.3816 -0.0685 -0.4645
C 0.1484 0.4310 1.4509
O -1.5034 1.3418 -0.8205
H -0.1469 -1.6896 -1.0863
C -0.1994 -0.6086 -1.2432
C 2.2589 -0.5687 -1.6521
H 1.0669 1.1000 -1.0330
C -2.7249 1.7452 -1.1555
H -2.2984 -0.5751 -0.7678
H -0.3757 -0.4490 -2.3081
H -1.9931 0.4133 1.5054
C -1.1958 -0.1723 1.0438
H -0.5833 -2.2686 1.0889
C 2.6227 0.5382 1.1612
H 2.0398 -0.4901 -2.7172
F -2.6886 3.0429 -1.4090
H 3.2056 -0.0641 -1.4708
H -1.2809 -1.6758 2.5897
H 2.7099 0.4717 2.2459
H 0.2963 0.2830 2.5233
H -2.3230 -2.0201 1.2106
H 2.6137 1.5963 0.8917
C 1.1268 0.0260 -0.8252
H 2.3894 -1.6272 -1.4156
H 1.4231 -1.2114 0.8934
H 0.1190 1.5112 1.2824
H 3.5129 0.0863 0.7281
F -3.6314 1.5354 -0.1877
F -3.1981 1.1236 -2.2467
C 1.3433 -0.1377 0.6838
SMILES: C[C@H]1C[C@H](C)[C@@H](OC(F)(F)F)C[C@@H]1C

25
C8H14O3
O -0.1083 -1.6692 -1.6429
H -2.0784 1.1725 2.3875
H 1.7794 -2.3860 -1.1578
C 1.5806 -0.3532 -0.5742
H 0.9360 1.4713 1.9254
H 2.3460 1.7301 -0.3411
C -1.2666 2.0608 0.5560
H 0.1148 -0.0362 2.3896
H -1.1168 2.6186 2.7450
H -0.6955 2.9531 0.3088
H -1.5589 -2.8098 -2.4642
C -0.4010 0.8005 0.3424
C 0.9926 -1.7300 -0.7744
O 1.4647 2.0255 -0.6064
O 2.7357 -0.2273 -0.2257
C 0.6894 0.8606 -0.7250
H -2.2364 2.0943 0.0644
C -1.2251 1.7713 2.0728
C -0.7269 -2.9311 -1.7779
H -1.0302 -0.0720 0.1628
H -0.0289 -3.6697 -2.1809
H -1.0998 -3.2877 -0.8132
H 0.6933 -2.1062 0.2145
C 0.0198 0.8906 1.8264
H 0.2204 0.8293 -1.7118
SMILES: COCC(=O)[C@H](O)C1CCC1

17
C5H7FO4
C -0.4478 -2.0861 0.6742
H -0.5377 2.3268 -2.0495
H 0.4830 -0.9067 2.1834
H 0.5661 0.0566 -1.7971
O 1.2384 2.5851 -1.1912
O -0.1323 -2.4485 -0.4282
H 1.7896 2.1263 -0.5411
C 0.6550 0.1295 0.3227
C -0.0028 2.0212 -1.1539
H -1.0219 0.1365 -1.0369
C -0.1068 -0.7524 1.2821
O 1.7522 0.5567 0.6183
F -0.7326 2.5329 -0.0736
H -1.0352 -0.2528 1.5675
O -1.1518 -2.8469 1.5282
H -1.3135 -3.6876 1.0808
C -0.0022 0.5095 -0.9856
SMILES: O=C(O)CC(=O)C[C@H](O)F

23
C7H15N
H -2.4521 -0.6337 -0.2537
H 0.9300 1.6688 -0.3454
H 2.5617 0.9689 -1.5252
H -2.4061 -1.5239 1.2669
C -0.4959 -1.2643 0.3258
H 3.1241 -0.5202 -2.2652
C 2.2372 0.0059 -1.9141
C -1.8111 0.5534 1.4223
C -1.8894 -0.7692 0.6723
C 1.5236 -0.8292 -0.8659
H 1.5793 0.1819 -2.7636
C -0.9836 1.5483 0.6202
H -0.5534 -2.1937 -0.2420
H 0.0559 -1.4834 1.2587
H 1.3442 -1.8260 -1.2714
C 0.3719 0.9599 0.2633
H 2.1716 -0.9571 0.0182
H -2.8087 0.9487 1.6173
N 0.2282 -0.2872 -0.4779
H 0.9541 0.7891 1.1882
H -1.5085 1.8012 -0.3033
H -0.8380 2.4729 1.1809
H -1.3351 0.3888 2.3935
SMILES: CCN1CCCCC1

25
C9H13NO2
C 2.1782 -0.2005 -2.2602
O -1.4628 0.5893 0.6641
H -0.7036 0.5570 3.0258
H -1.5811 -0.2638 -1.8140
C -1.1761 1.9655 0.4627
H 0.2695 -0.9148 3.2523
C 0.3039 -0.2198 -0.7751
H -1.5448 -1.9555 0.1076
O 0.6585 0.1519 1.5088
H -2.1324 2.4788 0.4871
H 3.2473 -0.1790 -2.4290
N 1.4158 -0.2298 -3.3542
C -0.3365 -0.2565 0.6024
H -1.4090 -1.6555 1.8400
H -0.0366 -2.3545 0.9459
H 1.0256 0.6799 3.4154
H -0.5302 2.3538 1.2499
C -0.5041 -0.2533 -1.9082
C -0.8646 -1.6502 0.8987
H -0.5162 -0.2765 -4.0548
C 1.6790 -0.1935 -0.9610
H 2.3464 -0.1620 -0.1143
C 0.2783 0.1080 2.8737
C 0.0932 -0.2548 -3.1604
H -0.6976 2.1358 -0.5029
SMILES: COC(C)(OC)c1ccncc1